# Bond strengths of C#Cc1cc2ccc(SC)cc2o1, computed (gas phase, 298.15 K, ±0.6 kcal/mol)

bond: radicals formed; bond dissociation enthalpy (kcal/mol)
C-C: [C]#C + CSc1ccc2c[c]oc2c1; 146.6
C-S: C#Cc1cc2cc[c]cc2o1 + C[S]; 86.8
C-S: C#Cc1cc2ccc([S])cc2o1 + [CH3]; 66.2
C-H: [C]#Cc1cc2ccc(SC)cc2o1 + [H]; 123.7
C-H: C#Cc1[c]c2ccc(SC)cc2o1 + [H]; 120.6
C-H: C#Cc1cc2[c]cc(SC)cc2o1 + [H]; 113.6
C-H: C#Cc1cc2c[c]c(SC)cc2o1 + [H]; 113.3
C-H: C#Cc1cc2ccc(S[CH2])cc2o1 + [H]; 94.0
C-H: C#Cc1cc2ccc(SC)[c]c2o1 + [H]; 114.8